**Conformers, calculated (gas phase, atoms numbered as in the SMILES, hydrogens last, ±0.1 kcal/mol)**

C=Cc1cocc1N

conformer	shape	energy above the lowest (kcal/mol)
1	C1-C2-C3-C4 -164°; C6-C7-N8-H14 -138°	0.00
2	C1-C2-C3-C4 -32°; C6-C7-N8-H14 134°	1.04

C=Cc1cocc1OC

conformer	shape	energy above the lowest (kcal/mol)
1	C1-C2-C3-C4 -180°; C6-C7-O8-C9 0°	0.00
2	C1-C2-C3-C4 -12°; C6-C7-O8-C9 0°	1.39
3	C1-C2-C3-C4 -168°; C6-C7-O8-C9 -102°	2.70

C=Cc1cocc1S

conformer	shape	energy above the lowest (kcal/mol)
1	C1-C2-C3-C4 -175°; C6-C7-S8-H14 -116°	0.00
2	C1-C2-C3-C4 -180°; C6-C7-S8-H14 0°	1.05
3	C1-C2-C3-C4 0°; C6-C7-S8-H14 1°	2.08

C=Cc1cocc1SC

conformer	shape	energy above the lowest (kcal/mol)
1	C1-C2-C3-C4 -171°; C6-C7-S8-C9 -110°	0.00
2	C1-C2-C3-C4 27°; C6-C7-S8-C9 -111°	0.50
3	C1-C2-C3-C4 -27°; C6-C7-S8-C9 -4°	1.52